## Conformers of C[C@H](O)[C@@H](O)Cc1ccc(C(F)(F)F)cc1 (calculated, gas phase, atoms numbered as in the SMILES, hydrogens last, ±0.1 kcal/mol)

conformer	shape	ΔE (kcal/mol)
1	C1-C2-O3-H21 -170°; C1-C2-C4-O5 176°; C2-C4-O5-H23 -174°; C2-C4-C6-C7 -177°; C4-C6-C7-C8 95°; hydrogen bond O3-H···O5 2.18 Å	0.00
2	C1-C2-O3-H21 68°; C1-C2-C4-O5 176°; C2-C4-O5-H23 -44°; C2-C4-C6-C7 -51°; C4-C6-C7-C8 -66°; hydrogen bond O5-H···O3 2.14 Å	0.60
3	C1-C2-O3-H21 166°; C1-C2-C4-O5 75°; C2-C4-O5-H23 29°; C2-C4-C6-C7 -57°; C4-C6-C7-C8 -78°; hydrogen bond O5-H···O3 2.06 Å	0.68
4	C1-C2-O3-H21 -46°; C1-C2-C4-O5 175°; C2-C4-O5-H23 -38°; C2-C4-C6-C7 -50°; C4-C6-C7-C8 -66°; hydrogen bond O5-H···O3 2.15 Å	0.95
5	C1-C2-O3-H21 -69°; C1-C2-C4-O5 62°; C2-C4-O5-H23 170°; C2-C4-C6-C7 64°; C4-C6-C7-C8 -96°	1.00